Conformers of O=C(N[C@H]1CCCSC1)[C@@]1(Cl)C[C@@H](Oc2ncccn2)C1, computed (gas phase, atoms numbered as in the SMILES, hydrogens last, ±0.4 kJ/mol)

| conformer | shape | ΔE (kJ/mol) |
| --- | --- | --- |
| 1 | O1-C2-N3-C4 -2°; C2-N3-C4-C5 161°; O1-C2-C10-Cl11 179°; C12-C13-O14-C15 -76°; C13-O14-C15-N16 -179°; N3 on C4 equatorial | 0.0 |
| 2 | O1-C2-N3-C4 0°; C2-N3-C4-C5 160°; O1-C2-C10-Cl11 177°; C12-C13-O14-C15 -73°; C13-O14-C15-N16 -179°; N3 on C4 equatorial | 0.0 |
| 3 | O1-C2-N3-C4 -6°; C2-N3-C4-C5 154°; O1-C2-C10-Cl11 179°; C12-C13-O14-C15 -77°; C13-O14-C15-N16 2°; N3 on C4 axial | 0.7 |
| 4 | O1-C2-N3-C4 5°; C2-N3-C4-C5 80°; O1-C2-C10-Cl11 96°; C12-C13-O14-C15 -76°; C13-O14-C15-N16 -1°; N3 on C4 axial | 3.8 |
| 5 | O1-C2-N3-C4 0°; C2-N3-C4-C5 -64°; O1-C2-C10-Cl11 175°; C12-C13-O14-C15 176°; C13-O14-C15-N16 179°; N3 on C4 equatorial | 5.8 |